# Calculated electron affinities of radicals (gas phase, 298.15 K, ±0.5 kcal/mol)

radical: anion, electron affinity (kcal/mol)
[CH2]C(=O)NC1CCC=C1CC#N: [CH2-]C(=O)NC1CCC=C1CC#N, 43.3
CC(=O)NC1CCC=C1[CH]C#N: CC(=O)NC1CCC=C1[CH-]C#N, 46.2
[O]CN1CCC(Br)CC1=O: O=C1CC(Br)CCN1C[O-], 62.3
CC(=O)[N]C1CCC=C1CC#N: CC(=O)[N-]C1CCC=C1CC#N, 73.3
[C]#Cc1cc(C2CC2)cc(F)n1: [C-]#Cc1cc(C2CC2)cc(F)n1, 80.8